Enthalpies of isomers, computed (gas phase, 298.15 K)

C8H15O2P (±0.9 kJ/mol)

| isomer | ΔH relative to the lowest isomer listed (kJ/mol) |
| --- | --- |
| C=C[C@@H](CO)O/C=C/P(C)C | 0 |
| C=C[C@@H](CO)O/C=C\P(C)C | 7 |

C6H14O2S (±1.7 kJ/mol)

| isomer | ΔH relative to the lowest isomer listed (kJ/mol) |
| --- | --- |
| CC(C)(C)C(O)(O)CS | 0 |
| CCC(C)(C)S(C)(=O)=O | 47 |
| CC(C)(C)CS(C)(=O)=O | 52 |
| CC(C)CCS(C)(=O)=O | 55 |
| CO[C@@](O)(S)CC(C)C | 74 |
| CSC[C@@H](CO)CCO | 83 |
| CS[C@@H](CO)CCCO | 84 |
| CC[C@@H](CO)C[S@@](C)=O | 115 |
| COCCSCCCO | 125 |
| CCCOCOCSC | 130 |
| COCCCC[S@@](C)=O | 171 |
| COCCSCCOC | 178 |

C10H13NO3 (±1 kJ/mol)

| isomer | ΔH relative to the lowest isomer listed (kJ/mol) |
| --- | --- |
| CO/C(C[C@@H]1CO1)=N/Cc1ccco1 | 0 |
| CO/C(C[C@@H]1CO1)=N\Cc1ccco1 | 16 |

C7H11NO (±0.8 kJ/mol)

| isomer | ΔH relative to the lowest isomer listed (kJ/mol) |
| --- | --- |
| NCC1=C[C@@H]([C@@H]2CO2)C1 | 0 |
| NCC1=C[C@@H]([C@H]2CO2)C1 | 0 |

C11H9NO (±1 kJ/mol)

| isomer | ΔH relative to the lowest isomer listed (kJ/mol) |
| --- | --- |
| C(=C\c1ccccn1)/c1ccoc1 | 0 |
| C(=C/c1ccccn1)/c1ccoc1 | 20 |

C10H11NO (±0.9 kJ/mol)

| isomer | ΔH relative to the lowest isomer listed (kJ/mol) |
| --- | --- |
| O=C/C=N/CCc1ccccc1 | 0 |
| O=C/C=N\CCc1ccccc1 | 20 |

C8H10O2S (±0.9 kJ/mol)

| isomer | ΔH relative to the lowest isomer listed (kJ/mol) |
| --- | --- |
| CO[C@@H](O)/C=C/c1cccs1 | 0 |
| CO[C@@H](O)/C=C\c1cccs1 | 8 |

C13H17O3P (±3 kJ/mol)

| isomer | ΔH relative to the lowest isomer listed (kJ/mol) |
| --- | --- |
| Cc1ccc(CC(=O)OC(=O)CP(C)C)cc1 | 0 |
| COc1ccc(/C(O)=C/C(=O)CP(C)C)cc1 | 86 |
| COc1ccc(CC(=O)/C=C(\O)P(C)C)cc1 | 117 |
| COc1ccc(CC(=O)C(=O)CP(C)C)cc1 | 119 |
| C=C[C@@H](OC(=O)COc1ccccc1)P(C)C | 153 |
| COc1ccc([C@@H](O)/C=C/C(=O)P(C)C)cc1 | 187 |